**Computed reaction enthalpies from bond strengths (isolated molecules, 298.15 K, bond dissociation enthalpies in kJ/mol, ±1.8 kJ/mol)**

SC=CCS + Br -> SCC=CBr + S
Broken: C-S in SC=CCS 363.2, Br-H in Br 364.7
Formed: C-Br in SCC=CBr 338.3, S-H in S 380.5
ΔH = 727.9 - 718.8 = 9.1 kJ/mol

C#CC=CC[SiH3] + OO -> OC=CC[SiH3] + C#CO
Broken: C-C in C#CC=CC[SiH3] 585.1, O-O in OO 209.5
Formed: C-O in OC=CC[SiH3] 456.6, C-O in C#CO 512.3
ΔH = 794.6 - 968.9 = -174.3 kJ/mol